Bond dissociation enthalpies, calculated (isolated molecules, 298.15 K, some bonds left out, ±2 kJ/mol):

CCC1CC(F)CCO1

| bond | radicals formed | bond dissociation enthalpy (kJ/mol) |
| --- | --- | --- |
| C-F | CCC1C[CH]CCO1 + fluorine atom, [F] | 481 |
| C-H | CCC1[CH]C(F)CCO1 + hydrogen atom, [H] | 426 |
| C-H | [CH2]CC1CC(F)CCO1 + hydrogen atom, [H] | 425 |
| C-H | CCC1CC(F)[CH]CO1 + hydrogen atom, [H] | 425 |
| C-H | C[CH]C1CC(F)CCO1 + hydrogen atom, [H] | 419 |
| C-H | CCC1C[C](F)CCO1 + hydrogen atom, [H] | 412 |
| C-H | CCC1CC(F)C[CH]O1 + hydrogen atom, [H] | 403 |
| C-H | CC[C]1CC(F)CCO1 + hydrogen atom, [H] | 399 |
| C-C | methyl radical, [CH3] + [CH2]C1CC(F)CCO1 | 380 |
| C-C | ethyl radical, [CH2]C + FC1C[CH]OCC1 | 368 |

CCC1CC(N)CS1

| bond | radicals formed | bond dissociation enthalpy (kJ/mol) |
| --- | --- | --- |
| C-H | [CH2]CC1CC(N)CS1 + hydrogen atom, [H] | 426 |
| N-H | CCC1CC([NH])CS1 + hydrogen atom, [H] | 422 |
| C-H | CCC1[CH]C(N)CS1 + hydrogen atom, [H] | 413 |
| C-H | C[CH]C1CC(N)CS1 + hydrogen atom, [H] | 409 |
| C-H | CCC1C[C](N)CS1 + hydrogen atom, [H] | 388 |
| C-H | CCC1CC(N)[CH]S1 + hydrogen atom, [H] | 383 |
| C-H | CC[C]1CC(N)CS1 + hydrogen atom, [H] | 380 |
| C-C | methyl radical, [CH3] + [CH2]C1CC(N)CS1 | 374 |
| C-N | CCC1C[CH]CS1 + amino radical, [NH2] | 359 |
| C-C | ethyl radical, [CH2]C + NC1C[CH]SC1 | 338 |

CCC1CC(NC(=O)N2CCCCCNC2)CO1

| bond | radicals formed | bond dissociation enthalpy (kJ/mol) |
| --- | --- | --- |
| N-H | CCC1CC([N]C(=O)N2CCCCCNC2)CO1 + hydrogen atom, [H] | 429 |
| C-H | [CH2]CC1CC(NC(=O)N2CCCCCNC2)CO1 + hydrogen atom, [H] | 425 |
| C-H | C[CH]C1CC(NC(=O)N2CCCCCNC2)CO1 + hydrogen atom, [H] | 417 |
| C-H | CCC1[CH]C(NC(=O)N2CCCCCNC2)CO1 + hydrogen atom, [H] | 413 |
| C-H | CCC1CC(NC(=O)N2C[CH]CCCNC2)CO1 + hydrogen atom, [H] | 407 |
| C-H | CCC1CC(NC(=O)N2CC[CH]CCNC2)CO1 + hydrogen atom, [H] | 404 |
| N-H | CCC1CC(NC(=O)N2CCCCC[N]C2)CO1 + hydrogen atom, [H] | 398 |
| C-H | CCC1CC(NC(=O)N2CCC[CH]CNC2)CO1 + hydrogen atom, [H] | 398 |
| C-H | CCC1C[C](NC(=O)N2CCCCCNC2)CO1 + hydrogen atom, [H] | 394 |
| C-H | CCC1CC(NC(=O)N2CCCCCNC2)[CH]O1 + hydrogen atom, [H] | 392 |
| C-H | CCC1CC(NC(=O)N2[CH]CCCCNC2)CO1 + hydrogen atom, [H] | 389 |
| C-N | CCC1CC([NH])CO1 + O=[C]N1CCCCCNC1 | 388 |
| C-N | CCC1CC(N[C]=O)CO1 + C1CC[N]CNCC1 | 388 |
| C-H | CC[C]1CC(NC(=O)N2CCCCCNC2)CO1 + hydrogen atom, [H] | 383 |
| C-H | CCC1CC(NC(=O)N2CCCC[CH]NC2)CO1 + hydrogen atom, [H] | 383 |
| C-H | CCC1CC(NC(=O)N2[CH]NCCCCC2)CO1 + hydrogen atom, [H] | 381 |
| C-C | methyl radical, [CH3] + [CH2]C1CC(NC(=O)N2CCCCCNC2)CO1 | 378 |
| C-N | CCC1C[CH]CO1 + [NH]C(=O)N1CCCCCNC1 | 373 |
| C-C | ethyl radical, [CH2]C + O=C(NC1C[CH]OC1)N1CCCCCNC1 | 354 |

CCC1CC(O)CCS1

| bond | radicals formed | bond dissociation enthalpy (kJ/mol) |
| --- | --- | --- |
| O-H | CCC1CC([O])CCS1 + hydrogen atom, [H] | 444 |
| C-H | [CH2]CC1CC(O)CCS1 + hydrogen atom, [H] | 425 |
| C-H | CCC1CC(O)[CH]CS1 + hydrogen atom, [H] | 415 |
| C-H | CCC1[CH]C(O)CCS1 + hydrogen atom, [H] | 411 |
| C-H | C[CH]C1CC(O)CCS1 + hydrogen atom, [H] | 410 |
| C-O | CCC1C[CH]CCS1 + hydroxyl radical, [OH] | 400 |
| C-H | CCC1C[C](O)CCS1 + hydrogen atom, [H] | 393 |
| C-H | CCC1CC(O)C[CH]S1 + hydrogen atom, [H] | 389 |
| C-H | CC[C]1CC(O)CCS1 + hydrogen atom, [H] | 386 |
| C-C | methyl radical, [CH3] + [CH2]C1CC(O)CCS1 | 374 |
| C-C | ethyl radical, [CH2]C + OC1C[CH]SCC1 | 344 |

CCC1CC(S(N)(=O)=O)C([N+](=O)[O-])CN1CSc1cnno1

| bond | radicals formed | bond dissociation enthalpy (kJ/mol) |
| --- | --- | --- |
| C-H | CCC1CC(S(N)(=O)=O)C([N+](=O)[O-])CN1CSc1[c]nno1 + hydrogen atom, [H] | 513 |
| N-H | CCC1CC(S([NH])(=O)=O)C([N+](=O)[O-])CN1CSc1cnno1 + hydrogen atom, [H] | 451 |
| C-H | [CH2]CC1CC(S(N)(=O)=O)C([N+](=O)[O-])CN1CSc1cnno1 + hydrogen atom, [H] | 429 |
| C-H | CCC1[CH]C(S(N)(=O)=O)C([N+](=O)[O-])CN1CSc1cnno1 + hydrogen atom, [H] | 422 |
| C-H | C[CH]C1CC(S(N)(=O)=O)C([N+](=O)[O-])CN1CSc1cnno1 + hydrogen atom, [H] | 410 |
| C-H | CCC1C[C](S(N)(=O)=O)C([N+](=O)[O-])CN1CSc1cnno1 + hydrogen atom, [H] | 408 |
| C-H | CCC1CC(S(N)(=O)=O)[C]([N+](=O)[O-])CN1CSc1cnno1 + hydrogen atom, [H] | 401 |
| C-H | CCC1CC(S(N)(=O)=O)C([N+](=O)[O-])[CH]N1CSc1cnno1 + hydrogen atom, [H] | 384 |
| C-H | CCC1CC(S(N)(=O)=O)C([N+](=O)[O-])CN1[CH]Sc1cnno1 + hydrogen atom, [H] | 383 |
| C-C | methyl radical, [CH3] + [CH2]C1CC(S(N)(=O)=O)C([N+](=O)[O-])CN1CSc1cnno1 | 374 |
| C-C | ethyl radical, [CH2]C + NS(=O)(=O)C1C[CH]N(CSc2cnno2)CC1[N+](=O)[O-] | 346 |
| N-S | CCC1CC([S](=O)=O)C([N+](=O)[O-])CN1CSc1cnno1 + amino radical, [NH2] | 334 |
| C-N | CCC1CC(S(N)(=O)=O)C([N+](=O)[O-])C[N]1 + [CH2]Sc1cnno1 | 314 |
| C-S | CCC1C[CH]C([N+](=O)[O-])CN1CSc1cnno1 + N[S](=O)=O | 305 |
| C-S | [CH2]N1CC([N+](=O)[O-])C(S(N)(=O)=O)CC1CC + [S]c1cnno1 | 269 |